Calculated enthalpies of homolysis (gas phase, 298.15 K, ±0.5 kcal/mol)

CC=NCc1ccccc1:

| bond | radicals formed | enthalpy of homolysis (kcal/mol) |
| --- | --- | --- |
| C-C | [CH3] + [CH]=NCc1ccccc1 | 91.3 |
| C-N | CC=[N] + [CH2]c1ccccc1 | 62.2 |
| C-C | [CH2]N=CC + [c]1ccccc1 | 90.5 |
| C-H | [CH2]C=NCc1ccccc1 + [H] | 91.2 |
| C-H | C[C]=NCc1ccccc1 + [H] | 97.1 |
| C-H | CC=N[CH]c1ccccc1 + [H] | 77.4 |
| C-H | CC=NCc1[c]cccc1 + [H] | 112.4 |
| C-H | CC=NCc1c[c]ccc1 + [H] | 112.4 |
| C-H | CC=NCc1cc[c]cc1 + [H] | 112.8 |

C#CCCc1cccc(Cl)c1:

| bond | radicals formed | enthalpy of homolysis (kcal/mol) |
| --- | --- | --- |
| C-C | [C]#C + [CH2]Cc1cccc(Cl)c1 | 125.4 |
| C-C | C#C[CH2] + [CH2]c1cccc(Cl)c1 | 66.7 |
| C-C | C#CC[CH2] + Clc1c[c]ccc1 | 103.9 |
| C-Cl | C#CCCc1c[c]ccc1 + [Cl] | 96.9 |
| C-H | [C]#CCCc1cccc(Cl)c1 + [H] | 133.3 |
| C-H | C#C[CH]Cc1cccc(Cl)c1 + [H] | 89.4 |
| C-H | C#CC[CH]c1cccc(Cl)c1 + [H] | 89.6 |
| C-H | C#CCCc1[c]ccc(Cl)c1 + [H] | 113.2 |
| C-H | C#CCCc1c[c]cc(Cl)c1 + [H] | 112.8 |
| C-H | C#CCCc1cc[c]c(Cl)c1 + [H] | 114.7 |
| C-H | C#CCCc1[c]c(Cl)ccc1 + [H] | 114.3 |

C=CN1CCN([N+](=O)[O-])CC1:

| bond | radicals formed | enthalpy of homolysis (kcal/mol) |
| --- | --- | --- |
| C-N | [CH]=C + O=[N+]([O-])N1CC[N]CC1 | 96.7 |
| C-H | [CH]=CN1CCN([N+](=O)[O-])CC1 + [H] | 112.3 |
| C-H | C=[C]N1CCN([N+](=O)[O-])CC1 + [H] | 107.9 |
| C-H | C=CN1[CH]CN([N+](=O)[O-])CC1 + [H] | 93.1 |
| C-H | C=CN1C[CH]N([N+](=O)[O-])CC1 + [H] | 95.3 |
| N-N | C=CN1CC[N]CC1 + O=[N+][O-] | 48.3 |

Oc1ccc(Br)[nH]1:

| bond | radicals formed | enthalpy of homolysis (kcal/mol) |
| --- | --- | --- |
| C-O | [OH] + Brc1cc[c][nH]1 | 115.4 |
| C-Br | Oc1cc[c][nH]1 + [Br] | 87.1 |
| O-H | [O]c1ccc(Br)[nH]1 + [H] | 67.1 |
| C-H | Oc1[c]cc(Br)[nH]1 + [H] | 120.2 |
| C-H | Oc1c[c]c(Br)[nH]1 + [H] | 120.4 |
| N-H | OC1=CC=C(Br)[N]1 + [H] | 76.4 |